**Proton affinities (calculated, isolated molecules, 298.15 K, ±1.9 kJ/mol)**

CN(C=O)CF:

| ion formed | atom | proton affinity (kJ/mol) |
| --- | --- | --- |
| CN(C=[OH+])CF | O | 846 |

Brc1cnccc1C1CC1:

| ion formed | atom | proton affinity (kJ/mol) |
| --- | --- | --- |
| Brc1c[nH+]ccc1C1CC1 | N | 941 |